# Conformers of CC[C@@H]1CCC[C@@H]2[C@H](NC)CN[C@@H]3CSCC[C@]123, calculated (isolated molecules, atoms numbered as in the SMILES, hydrogens last, ±0.004 eV)

conformer,shape,relative energy (eV)
1,C1-C2-C3-C4 -107°; C7-C8-N9-C10 175°,0.000
2,C1-C2-C3-C4 -41°; C7-C8-N9-C10 177°,0.059
3,C1-C2-C3-C4 66°; C7-C8-N9-C10 157°,0.062
4,C1-C2-C3-C4 -69°; C7-C8-N9-C10 150°,0.096
5,C1-C2-C3-C4 66°; C7-C8-N9-C10 178°,0.099